Calculated positions (Å), relaxed positions (Å), forces (eV/Å, ±0.009) and work on the way back, half of force times distance (eV), a distorted molecule. Atoms in the order of the SMILES, hydrogens last

Fc1ccc(CBC2CCC2)cc1:

atom x y z x0 y0 z0 Fx Fy Fz work
F1 -2.271 -3.978 -1.500 -2.271 -3.978 -1.500 -0.409 -0.116 0.127 0.000
C2 -1.785 -2.723 -1.490 -1.785 -2.723 -1.490 2.407 -0.967 -0.965 0.000
C3 -2.604 -1.692 -1.072 -2.604 -1.692 -1.072 0.343 0.023 -0.111 0.000
C4 -2.093 -0.399 -1.069 -2.093 -0.399 -1.069 0.017 0.018 -0.006 0.000
C5 -0.785 -0.131 -1.475 -0.785 -0.131 -1.475 -0.127 -0.423 -0.017 0.000
C6 -0.222 1.260 -1.413 -0.222 1.260 -1.413 0.051 -0.004 -0.055 0.000
B7 0.379 1.717 -0.032 0.379 1.717 -0.032 0.001 0.006 -0.001 0.000
C8 0.291 0.859 1.245 0.291 0.859 1.245 0.029 0.022 0.035 0.000
C9 1.724 0.171 1.209 1.724 0.171 1.209 -0.002 0.030 0.002 0.000
C10 2.177 1.153 2.309 2.177 1.153 2.309 -0.035 -0.009 -0.043 0.000
C11 0.699 1.492 2.597 0.699 1.492 2.597 0.030 0.033 -0.041 0.000
C12 0.005 -1.203 -1.890 0.005 -1.203 -1.890 0.399 -2.448 -0.476 0.000
C13 -0.412 -2.604 -1.942 -0.485 -2.505 -1.903 -6.492 8.847 3.467 0.742
H14 -3.616 -1.903 -0.759 -3.616 -1.903 -0.759 0.046 -0.062 -0.029 0.000
H15 -2.727 0.416 -0.744 -2.727 0.416 -0.744 -0.016 0.015 0.008 0.000
H16 -1.009 1.996 -1.631 -1.009 1.996 -1.631 0.011 -0.022 -0.003 0.000
H17 0.518 1.413 -2.205 0.518 1.413 -2.205 -0.020 -0.001 0.025 0.000
H18 1.007 2.738 -0.013 1.007 2.738 -0.013 -0.001 -0.004 0.006 0.000
H19 -0.532 0.149 1.267 -0.532 0.149 1.267 -0.012 -0.018 -0.006 0.000
H20 1.658 -0.862 1.544 1.658 -0.862 1.544 -0.004 -0.016 0.009 0.000
H21 2.282 0.188 0.270 2.282 0.188 0.270 0.002 -0.001 -0.002 0.000
H22 2.713 2.001 1.889 2.713 2.001 1.889 -0.005 -0.004 0.001 0.000
H23 2.761 0.736 3.125 2.761 0.736 3.125 0.018 -0.005 0.024 0.000
H24 0.455 2.543 2.745 0.455 2.543 2.745 -0.004 -0.012 0.004 0.000
H25 0.313 0.919 3.438 0.313 0.919 3.438 -0.014 -0.023 0.025 0.000
H26 1.022 -1.019 -2.212 1.022 -1.019 -2.212 0.049 0.225 0.013 0.000
H27 0.122 -3.337 -2.227 0.122 -3.337 -2.227 3.738 -5.084 -1.991 0.000

Sum of the work: 0.742 eV. Energy above the relaxed shape: 0.700 eV